Conformers (calculated, isolated molecules, atoms numbered as in the SMILES, hydrogens last, ±0.4 kJ/mol):

**C=C/C=N/c1cccs1**

| conformer | shape | energy above the lowest (kJ/mol) |
| --- | --- | --- |
| 1 | C1-C2-C3-N4 179°; C3-N4-C5-C6 31° | 0.00 |
| 2 | C1-C2-C3-N4 7°; C3-N4-C5-C6 32° | 11.15 |

**NC/C(O)=C/[N+](=O)[O-]**

| conformer | shape | energy above the lowest (kJ/mol) |
| --- | --- | --- |
| 1 | H9-N1-C2-C3 -80°; N1-C2-C3-O4 171°; C2-C3-O4-H13 179°; C3-C5-N6-O7 0°; hydrogen bond O4-H···O7 1.69 Å | 0.00 |
| 2 | H9-N1-C2-C3 -60°; N1-C2-C3-O4 179°; C2-C3-O4-H13 180°; C3-C5-N6-O7 0°; hydrogen bond O4-H···O7 1.70 Å | 1.87 |
| 3 | H9-N1-C2-C3 180°; N1-C2-C3-O4 59°; C2-C3-O4-H13 -180°; C3-C5-N6-O7 -1°; hydrogen bond O4-H···O7 1.70 Å | 5.09 |
| 4 | H9-N1-C2-C3 75°; N1-C2-C3-O4 69°; C2-C3-O4-H13 -179°; C3-C5-N6-O7 0°; hydrogen bond O4-H···O7 1.72 Å | 10.92 |
| 5 | H9-N1-C2-C3 -86°; N1-C2-C3-O4 -29°; C2-C3-O4-H13 11°; C3-C5-N6-O7 -1°; hydrogen bond O4-H···N1 1.95 Å | 30.90 |

**NC/C(O)=C\[N+](=O)[O-]**

| conformer | shape | energy above the lowest (kJ/mol) |
| --- | --- | --- |
| 1 | H9-N1-C2-C3 120°; N1-C2-C3-O4 0°; C2-C3-O4-H13 0°; C3-C5-N6-O7 180°; hydrogen bond O4-H···N1 1.81 Å | 0.00 |
| 2 | H9-N1-C2-C3 162°; N1-C2-C3-O4 -99°; C2-C3-O4-H13 176°; C3-C5-N6-O7 -10° | 28.66 |

**CO[C@@](O)(Cc1ccco1)c1ccc(C)cc1**

| conformer | shape | energy above the lowest (kJ/mol) |
| --- | --- | --- |
| 1 | C1-O2-C3-O4 58°; O2-C3-O4-H21 72°; O2-C3-C5-C6 -57°; C3-C5-C6-C7 115°; O2-C3-C11-C12 -42° | 0.00 |
| 2 | C1-O2-C3-O4 59°; O2-C3-O4-H21 67°; O2-C3-C5-C6 -69°; C3-C5-C6-C7 47°; O2-C3-C11-C12 137° | 2.01 |
| 3 | C1-O2-C3-O4 58°; O2-C3-O4-H21 76°; O2-C3-C5-C6 -174°; C3-C5-C6-C7 -91°; O2-C3-C11-C12 142° | 3.02 |
| 4 | C1-O2-C3-O4 -61°; O2-C3-O4-H21 -64°; O2-C3-C5-C6 60°; C3-C5-C6-C7 96°; O2-C3-C11-C12 158° | 5.70 |
| 5 | C1-O2-C3-O4 -60°; O2-C3-O4-H21 -66°; O2-C3-C5-C6 57°; C3-C5-C6-C7 82°; O2-C3-C11-C12 162° | 5.75 |

**C[C@@H]1CN[C@@H](CNC2(C(=O)O[C@@H]3C[C@@H]3C(F)F)CCCCC2)C1**

| conformer | shape | energy above the lowest (kJ/mol) |
| --- | --- | --- |
| 1 | N4-C5-C6-N7 -57°; C5-C6-N7-C8 155°; C6-N7-C8-C9 -64°; N7-C8-C9-O10 -17°; C8-C9-O11-C12 176°; N7 on C8 axial; C9 on C8 equatorial | 0.00 |
| 2 | N4-C5-C6-N7 64°; C5-C6-N7-C8 -156°; C6-N7-C8-C9 68°; N7-C8-C9-O10 -139°; C8-C9-O11-C12 179°; N7 on C8 axial; C9 on C8 equatorial | 14.13 |
| 3 | N4-C5-C6-N7 -67°; C5-C6-N7-C8 -171°; C6-N7-C8-C9 54°; N7-C8-C9-O10 -137°; C8-C9-O11-C12 177° | 26.41 |
| 4 | N4-C5-C6-N7 78°; C5-C6-N7-C8 -72°; C6-N7-C8-C9 83°; N7-C8-C9-O10 -129°; C8-C9-O11-C12 174°; N7 on C8 axial; C9 on C8 equatorial; hydrogen bond N4-H···O10 2.28 Å | 27.17 |
| 5 | N4-C5-C6-N7 -179°; C5-C6-N7-C8 -177°; C6-N7-C8-C9 50°; N7-C8-C9-O10 -139°; C8-C9-O11-C12 177° | 31.89 |

**C#CCCC(=O)[C@@H](O)C1CC1**

| conformer | shape | energy above the lowest (kJ/mol) |
| --- | --- | --- |
| 1 | C2-C3-C4-C5 -179°; C3-C4-C5-O6 9°; C4-C5-C7-O8 -179°; C5-C7-O8-H18 -3°; C5-C7-C9-C10 -146°; hydrogen bond O8-H···O6 1.97 Å | 0.00 |
| 2 | C2-C3-C4-C5 -179°; C3-C4-C5-O6 5°; C4-C5-C7-O8 -179°; C5-C7-O8-H18 -3°; C5-C7-C9-C10 161°; hydrogen bond O8-H···O6 1.98 Å | 1.49 |
| 3 | C2-C3-C4-C5 69°; C3-C4-C5-O6 28°; C4-C5-C7-O8 -178°; C5-C7-O8-H18 -3°; C5-C7-C9-C10 -78°; hydrogen bond O8-H···O6 1.98 Å | 1.54 |
| 4 | C2-C3-C4-C5 -68°; C3-C4-C5-O6 -37°; C4-C5-C7-O8 172°; C5-C7-O8-H18 6°; C5-C7-C9-C10 166°; hydrogen bond O8-H···O6 1.99 Å | 3.82 |